**Computed molecules in contact (gas phase, best geometry found, against the relaxed molecules far apart, ±0.4 kJ/mol)**

pair: binding energy (kJ/mol); closest contact
OCCO (ethylene glycol) with CC(C)(C)C (neopentane): 9; H···H 2.52 Å
O=C/C=C/CF with S (hydrogen sulfide): 11; O···H 2.21 Å
C[SiH2]NC(C)=O with CC (ethane): 12; O···H 2.57 Å
C#C[Si](C)(C)C with FC(F)F (fluoroform): 13; H···F 2.75 Å
CCO (ethanol) with FC(F)F (fluoroform): 18; O···H 2.21 Å
N (ammonia) with CN(C)C (trimethylamine): 18; H···N 2.21 Å
N/N=C/[SiH3] with CC#N (acetonitrile): 21; H···N 2.24 Å
c1cc[nH]c1 (pyrrole) with BrBr (bromine): 24; C···Br 2.97 Å
N#CC[C@@H]1CN1 with CC(C)=O (acetone): 35; H···O 2.09 Å
O/C=C/C=N/S with F (hydrogen fluoride): 36; N···H 1.66 Å
[NH4+] (ammonium) with CC(C)(C)C (neopentane): 37; H···H 1.95 Å
C[O-] (methoxide) with CO (methanol): 116; O···H 1.36 Å

14
O=C/C=C/CF and S, binding energy 11 kJ/mol
O -0.24 0.61 -2.12
C 0.04 0.19 -1.02
C -0.86 0.26 0.13
C -0.48 -0.22 1.32
C -1.32 -0.15 2.55
F -1.36 -1.40 3.15
H 1.02 -0.29 -0.84
H -1.83 0.72 -0.03
H 0.50 -0.68 1.43
H -2.34 0.16 2.32
H -0.89 0.54 3.27
S 2.77 -0.51 -3.42
H 3.40 0.67 -3.44
H 1.57 0.08 -3.29

23
C[SiH2]NC(C)=O and CC, binding energy 12 kJ/mol
C 0.86 -1.87 -1.32
Si 1.09 -0.29 -2.27
N 0.18 1.04 -1.58
C 0.49 1.50 -0.33
C -0.30 2.68 0.18
O 1.39 0.98 0.31
H 1.43 -2.67 -1.79
H 1.20 -1.75 -0.30
H -0.19 -2.16 -1.31
H 2.51 0.07 -2.35
H 0.53 -0.40 -3.63
H -0.56 1.51 -2.07
H -1.36 2.54 0.00
H -0.11 2.80 1.24
H 0.02 3.58 -0.34
C -1.49 -0.61 1.61
C -0.30 -1.28 2.28
H -1.37 -0.60 0.52
H -2.42 -1.12 1.83
H -1.59 0.42 1.94
H -0.42 -1.29 3.36
H 0.62 -0.76 2.05
H -0.20 -2.32 1.95